# Calculated interaction energies (isolated molecules, molecules kept rigid in the shapes that they have in contact, zero with the same shapes far apart, machine-learned potential, ±0.004 eV)

## C/N=C/Cl and Clc1ccccc1 (chlorobenzene), Cl···C

distance (Å)  interaction energy (eV)
3.32          -0.104
3.52          -0.182
3.72          -0.201
3.92          -0.190
4.12          -0.168
4.42          -0.132
4.72          -0.100
5.22          -0.062
5.72          -0.039
6.72          -0.017
7.72          -0.009
9.72          -0.003

## CO[SiH2]CCl and CC (ethane), Si···C

distance (Å)  interaction energy (eV)
3.66          -0.047
3.86          -0.097
4.06          -0.109
4.26          -0.103
4.46          -0.089
4.76          -0.067
5.06          -0.048
5.56          -0.027
6.06          -0.016
7.06          -0.006
8.06          -0.003
10.06         -0.001

## C[N+](=O)[O-] (nitromethane) and CP (methylphosphine), N···P

distance (Å)  interaction energy (eV)
2.99          -0.105
3.19          -0.181
3.39          -0.200
3.59          -0.190
3.79          -0.168
4.09          -0.132
4.39          -0.101
4.89          -0.064
5.39          -0.041
6.39          -0.019
7.39          -0.010
9.39          -0.004

## SC/C=C/CCl and Cc1ccccc1 (toluene), Cl···C

distance (Å)  interaction energy (eV)
3.64          -0.172
3.84          -0.247
4.04          -0.265
4.24          -0.254
4.44          -0.230
4.74          -0.187
5.04          -0.147
5.54          -0.096
6.04          -0.063
7.04          -0.028
8.04          -0.014
10.04         -0.004

## CC#C[C@@H](F)Cl and C#C (acetylene), Cl···H

distance (Å)  interaction energy (eV)
2.49          -0.101
2.69          -0.125
2.89          -0.130
3.09          -0.126
3.29          -0.118
3.59          -0.101
3.89          -0.084
4.39          -0.057
4.89          -0.036
5.89          -0.011
6.89          -0.002
8.89          0.001

## C=CC#N (acrylonitrile) and C=O (formaldehyde), N···C

distance (Å)  interaction energy (eV)
2.93          -0.139
3.13          -0.204
3.33          -0.219
3.53          -0.210
3.73          -0.190
4.03          -0.155
4.33          -0.123
4.83          -0.083
5.33          -0.057
6.33          -0.030
7.33          -0.018
9.33          -0.008